Bonds broken and formed, calculated (gas phase, 298.15 K, bond dissociation enthalpies in kcal/mol, ±0.6 kcal/mol):

C#CC(S)NC(=O)c1ccccc1 + hydrogen ([H][H]) -> acetylene (C#C) + O=C(NCS)c1ccccc1
Broken: C-C in C#CC(S)NC(=O)c1ccccc1 113.6, H-H in hydrogen ([H][H]) 104.1
Formed: C-H in acetylene (C#C) 133.2, C-H in O=C(NCS)c1ccccc1 91.9
ΔH = 217.7 - 225.1 = -7.4 kcal/mol

NCc1cccc(C(F)(F)F)c1 + hydrogen ([H][H]) -> NCc1cccc(C(F)F)c1 + hydrogen fluoride (F)
Broken: C-F in NCc1cccc(C(F)(F)F)c1 119.5, H-H in hydrogen ([H][H]) 104.1
Formed: C-H in NCc1cccc(C(F)F)c1 93.7, F-H in hydrogen fluoride (F) 136.3
ΔH = 223.6 - 230.0 = -6.4 kcal/mol